**Computed conformers (isolated molecules, atoms numbered as in the SMILES, hydrogens last, ±0.4 kJ/mol)**

COCC(=O)OC(=O)C[C@@H]1CO1:

| conformer | shape | energy above the lowest (kJ/mol) |
| --- | --- | --- |
| 1 | C1-O2-C3-C4 73°; O2-C3-C4-O5 -151°; C3-C4-O6-C7 46°; C4-O6-C7-O8 26°; O6-C7-C9-C10 -178° | 0.00 |
| 2 | C1-O2-C3-C4 160°; O2-C3-C4-O5 149°; C3-C4-O6-C7 -41°; C4-O6-C7-O8 -25°; O6-C7-C9-C10 174° | 0.40 |
| 3 | C1-O2-C3-C4 74°; O2-C3-C4-O5 -148°; C3-C4-O6-C7 48°; C4-O6-C7-O8 20°; O6-C7-C9-C10 69° | 0.87 |
| 4 | C1-O2-C3-C4 75°; O2-C3-C4-O5 3°; C3-C4-O6-C7 179°; C4-O6-C7-O8 117°; O6-C7-C9-C10 153° | 5.53 |
| 5 | C1-O2-C3-C4 -71°; O2-C3-C4-O5 -14°; C3-C4-O6-C7 33°; C4-O6-C7-O8 12°; O6-C7-C9-C10 48° | 6.04 |

CC/C=C\[C@@H](O)S:

| conformer | shape | energy above the lowest (kJ/mol) |
| --- | --- | --- |
| 1 | C1-C2-C3-C4 114°; C3-C4-C5-O6 155°; C4-C5-O6-H16 67°; C4-C5-S7-H17 -180° | 0.00 |
| 2 | C1-C2-C3-C4 -113°; C3-C4-C5-O6 137°; C4-C5-O6-H16 169°; C4-C5-S7-H17 -51° | 0.99 |
| 3 | C1-C2-C3-C4 -116°; C3-C4-C5-O6 73°; C4-C5-O6-H16 59°; C4-C5-S7-H17 177° | 3.25 |
| 4 | C1-C2-C3-C4 103°; C3-C4-C5-O6 -29°; C4-C5-O6-H16 171°; C4-C5-S7-H17 -52° | 5.28 |
| 5 | C1-C2-C3-C4 -90°; C3-C4-C5-O6 -4°; C4-C5-O6-H16 169°; C4-C5-S7-H17 -54° | 6.26 |

CCOCNC(C)=O:

| conformer | shape | energy above the lowest (kJ/mol) |
| --- | --- | --- |
| 1 | C1-C2-O3-C4 177°; C2-O3-C4-N5 72°; O3-C4-N5-C6 -99°; C4-N5-C6-C7 174° | 0.00 |
| 2 | C1-C2-O3-C4 176°; C2-O3-C4-N5 72°; O3-C4-N5-C6 -101°; C4-N5-C6-C7 180° | 0.03 |
| 3 | C1-C2-O3-C4 -177°; C2-O3-C4-N5 -72°; O3-C4-N5-C6 99°; C4-N5-C6-C7 -176° | 0.38 |
| 4 | C1-C2-O3-C4 178°; C2-O3-C4-N5 67°; O3-C4-N5-C6 69°; C4-N5-C6-C7 13° | 7.35 |
| 5 | C1-C2-O3-C4 -179°; C2-O3-C4-N5 180°; O3-C4-N5-C6 73°; C4-N5-C6-C7 16° | 10.80 |

CSN(C(=O)O)[N+](=O)[O-]:

| conformer | shape | energy above the lowest (kJ/mol) |
| --- | --- | --- |
| 1 | C1-S2-N3-C4 81°; S2-N3-C4-O5 -5°; N3-C4-O6-H13 1°; S2-N3-N7-O8 9°; hydrogen bond O6-H···O9 1.65 Å | 0.00 |
| 2 | C1-S2-N3-C4 68°; S2-N3-C4-O5 -153°; N3-C4-O6-H13 179°; S2-N3-N7-O8 -149° | 9.79 |
| 3 | C1-S2-N3-C4 67°; S2-N3-C4-O5 -147°; N3-C4-O6-H13 -2°; S2-N3-N7-O8 -156° | 13.07 |
| 4 | C1-S2-N3-C4 81°; S2-N3-C4-O5 -23°; N3-C4-O6-H13 178°; S2-N3-N7-O8 151° | 13.80 |

CC(C)COc1nnnc(CN)c1C[C@@H](O)CO:

| conformer | shape | energy above the lowest (kJ/mol) |
| --- | --- | --- |
| 1 | C1-C2-C4-O5 58°; C2-C4-O5-C6 81°; C4-O5-C6-N7 2°; N9-C10-C11-N12 82°; C10-C11-N12-H30 -59°; hydrogen bond O16-H···N12 1.95 Å | 0.00 |
| 2 | C1-C2-C4-O5 57°; C2-C4-O5-C6 80°; C4-O5-C6-N7 2°; N9-C10-C11-N12 53°; C10-C11-N12-H30 63° | 5.25 |
| 3 | C1-C2-C4-O5 179°; C2-C4-O5-C6 -82°; C4-O5-C6-N7 1°; N9-C10-C11-N12 85°; C10-C11-N12-H30 -178°; hydrogen bond O16-H···O18 2.21 Å | 8.06 |
| 4 | C1-C2-C4-O5 63°; C2-C4-O5-C6 -177°; C4-O5-C6-N7 0°; N9-C10-C11-N12 5°; C10-C11-N12-H30 -53° | 10.63 |
| 5 | C1-C2-C4-O5 65°; C2-C4-O5-C6 176°; C4-O5-C6-N7 5°; N9-C10-C11-N12 32°; C10-C11-N12-H30 -50°; hydrogen bond O16-H···O18 2.18 Å | 11.01 |

CN(C)CSC(=O)CB(O)O:

| conformer | shape | energy above the lowest (kJ/mol) |
| --- | --- | --- |
| 1 | C1-N2-C4-S5 80°; N2-C4-S5-C6 71°; C4-S5-C6-O7 30°; S5-C6-C8-B9 86°; C6-C8-B9-O10 174°; hydrogen bond O11-H···N2 1.93 Å | 0.00 |
| 2 | C1-N2-C4-S5 74°; N2-C4-S5-C6 83°; C4-S5-C6-O7 4°; S5-C6-C8-B9 131°; C6-C8-B9-O10 -153°; hydrogen bond O11-H···O7 2.00 Å | 16.70 |
| 3 | C1-N2-C4-S5 -172°; N2-C4-S5-C6 69°; C4-S5-C6-O7 -180°; S5-C6-C8-B9 133°; C6-C8-B9-O10 27°; hydrogen bond O10-H···O7 1.96 Å | 33.07 |
| 4 | C1-N2-C4-S5 74°; N2-C4-S5-C6 87°; C4-S5-C6-O7 1°; S5-C6-C8-B9 -91°; C6-C8-B9-O10 169° | 35.80 |